## Conformers, computed (isolated molecules, atoms numbered as in the SMILES, hydrogens last, from a machine-learned potential, ±0.1 kcal/mol)

### CC(C)N1C[C@@H]([C@H](O)[C@@H]2CC[C@H]2CCO)CN1

{"conformer": "1", "shape": "C1-C2-N4-C5 52°; C5-C6-C7-O8 50°; C6-C7-O8-H29 -8°; C6-C7-C9-C10 -69°; C11-C12-C13-C14 177°; hydrogen bond O15-H···O8 1.79 Å", "delta_e_kcal_per_mol": 0.00}
{"conformer": "2", "shape": "C1-C2-N4-C5 -64°; C5-C6-C7-O8 179°; C6-C7-O8-H29 61°; C6-C7-C9-C10 -172°; C11-C12-C13-C14 173°", "delta_e_kcal_per_mol": 3.30}
{"conformer": "3", "shape": "C1-C2-N4-C5 -180°; C5-C6-C7-O8 55°; C6-C7-O8-H29 -33°; C6-C7-C9-C10 -74°; C11-C12-C13-C14 -76°", "delta_e_kcal_per_mol": 4.11}
{"conformer": "4", "shape": "C1-C2-N4-C5 178°; C5-C6-C7-O8 65°; C6-C7-O8-H29 -43°; C6-C7-C9-C10 -173°; C11-C12-C13-C14 -76°", "delta_e_kcal_per_mol": 4.34}
{"conformer": "5", "shape": "C1-C2-N4-C5 -64°; C5-C6-C7-O8 51°; C6-C7-O8-H29 -30°; C6-C7-C9-C10 -75°; C11-C12-C13-C14 -74°", "delta_e_kcal_per_mol": 5.03}

### CC(C)N1C[C@@H]([C@H](O)[C@H]2CC[C@@H]2CCO)CN1

{"conformer": "1", "shape": "C1-C2-N4-C5 65°; C5-C6-C7-O8 53°; C6-C7-O8-H29 164°; C6-C7-C9-C10 57°; C11-C12-C13-C14 -166°; hydrogen bond O8-H···O15 2.13 Å", "delta_e_kcal_per_mol": 0.00}
{"conformer": "2", "shape": "C1-C2-N4-C5 -179°; C5-C6-C7-O8 -57°; C6-C7-O8-H29 -62°; C6-C7-C9-C10 73°; C11-C12-C13-C14 -169°", "delta_e_kcal_per_mol": 0.47}
{"conformer": "3", "shape": "C1-C2-N4-C5 -65°; C5-C6-C7-O8 55°; C6-C7-O8-H29 -34°; C6-C7-C9-C10 78°; C11-C12-C13-C14 76°", "delta_e_kcal_per_mol": 0.95}
{"conformer": "4", "shape": "C1-C2-N4-C5 -179°; C5-C6-C7-O8 -57°; C6-C7-O8-H29 -175°; C6-C7-C9-C10 178°; C11-C12-C13-C14 66°", "delta_e_kcal_per_mol": 1.57}
{"conformer": "5", "shape": "C1-C2-N4-C5 -180°; C5-C6-C7-O8 57°; C6-C7-O8-H29 169°; C6-C7-C9-C10 74°; C11-C12-C13-C14 -173°", "delta_e_kcal_per_mol": 2.79}

### COc1cccc(F)c1/C=N\O

{"conformer": "1", "shape": "C1-O2-C3-C4 -1°; C7-C9-C10-N11 56°; C10-N11-O12-H20 180°", "delta_e_kcal_per_mol": 0.00}
{"conformer": "2", "shape": "C1-O2-C3-C4 6°; C7-C9-C10-N11 -120°; C10-N11-O12-H20 179°", "delta_e_kcal_per_mol": 0.67}
{"conformer": "3", "shape": "C1-O2-C3-C4 97°; C7-C9-C10-N11 -59°; C10-N11-O12-H20 178°", "delta_e_kcal_per_mol": 2.40}

### CC(=O)O[C@@H]1CCC=C[C@H]1CCO

{"conformer": "1", "shape": "C1-C2-O4-C5 -177°; C2-O4-C5-C6 -85°; C9-C10-C11-C12 177°; C10-C11-C12-O13 55°; C11-C12-O13-H29 -70°", "delta_e_kcal_per_mol": 0.00}
{"conformer": "2", "shape": "C1-C2-O4-C5 179°; C2-O4-C5-C6 -82°; C9-C10-C11-C12 -71°; C10-C11-C12-O13 -60°; C11-C12-O13-H29 -61°", "delta_e_kcal_per_mol": 1.82}
{"conformer": "3", "shape": "C1-C2-O4-C5 179°; C2-O4-C5-C6 -139°; C9-C10-C11-C12 57°; C10-C11-C12-O13 173°; C11-C12-O13-H29 -74°", "delta_e_kcal_per_mol": 1.95}
{"conformer": "4", "shape": "C1-C2-O4-C5 178°; C2-O4-C5-C6 -83°; C9-C10-C11-C12 -82°; C10-C11-C12-O13 65°; C11-C12-O13-H29 180°", "delta_e_kcal_per_mol": 2.26}
{"conformer": "5", "shape": "C1-C2-O4-C5 -180°; C2-O4-C5-C6 -83°; C9-C10-C11-C12 -72°; C10-C11-C12-O13 -178°; C11-C12-O13-H29 -178°", "delta_e_kcal_per_mol": 2.38}